## Electron affinities of radicals (calculated, isolated molecules, 298.15 K, ±0.6 kcal/mol)

| radical | anion | electron affinity (kcal/mol) |
| --- | --- | --- |
| COC(=O)[CH]C(=S)OC | COC(=O)[CH-]C(=S)OC | 65.8 |
| COC(=O)[CH]C(=S)OCc1ccc(Cl)cc1 | COC(=O)[CH-]C(=S)OCc1ccc(Cl)cc1 | 72.6 |